Bond lengths and angles (computed, isolated molecules, atoms numbered as in the SMILES, hydrogens last):

N#C[C@H]1C[C@H](OCCCC[C@H]2C[C@@H](C(F)(F)F)CN2)[C@H]1SCN:

| bond | length (Å) |
| --- | --- |
| N1#C2 | 1.157 |
| C2-C3 | 1.455 |
| C3-C4 | 1.554 |
| C4-C5 | 1.546 |
| C5-O6 | 1.392 |
| O6-C7 | 1.420 |
| C7-C8 | 1.511 |
| C8-C9 | 1.523 |
| C9-C10 | 1.525 |
| C10-C11 | 1.516 |
| C11-C12 | 1.540 |
| C12-C13 | 1.540 |
| C13-C14 | 1.503 |
| C14-F15 | 1.345 |
| C14-F16 | 1.340 |
| C14-F17 | 1.339 |
| C13-C18 | 1.550 |
| C18-N19 | 1.459 |
| C5-C20 | 1.531 |
| C20-S21 | 1.786 |
| S21-C22 | 1.801 |
| C22-N23 | 1.455 |
| C20-C3 | 1.563 |
| N19-C11 | 1.465 |
| C3-H24 | 1.085 |
| C4-H25 | 1.086 |
| C4-H26 | 1.088 |
| C5-H27 | 1.097 |
| C7-H28 | 1.097 |
| C7-H29 | 1.095 |
| C8-H30 | 1.092 |
| C8-H31 | 1.093 |
| C9-H32 | 1.091 |
| C9-H33 | 1.092 |
| C10-H34 | 1.093 |
| C10-H35 | 1.095 |
| C11-H36 | 1.095 |
| C12-H37 | 1.088 |
| C12-H38 | 1.091 |
| C13-H39 | 1.089 |
| C18-H40 | 1.088 |
| C18-H41 | 1.090 |
| N19-H42 | 1.016 |
| C20-H43 | 1.090 |
| C22-H44 | 1.094 |
| C22-H45 | 1.090 |
| N23-H46 | 1.012 |
| N23-H47 | 1.013 |

| angle | value (degrees) |
| --- | --- |
| N1-C2-C3 | 179.6 |
| C2-C3-C4 | 113.5 |
| C2-C3-C20 | 114.1 |
| C4-C3-C20 | 87.8 |
| C3-C4-C5 | 88.3 |
| C4-C5-O6 | 118.7 |
| C4-C5-C20 | 89.2 |
| O6-C5-C20 | 114.0 |
| C5-O6-C7 | 112.2 |
| O6-C7-C8 | 108.6 |
| C7-C8-C9 | 112.3 |
| C8-C9-C10 | 113.6 |
| C9-C10-C11 | 114.5 |
| C10-C11-C12 | 113.7 |

N#C[C@H]1C[C@H](OCCCC[C@@H]2C[C@H](C(F)(F)F)CN2)[C@H]1SCN:

| bond | length (Å) |
| --- | --- |
| N1#C2 | 1.157 |
| C2-C3 | 1.455 |
| C3-C4 | 1.553 |
| C4-C5 | 1.531 |
| C5-O6 | 1.392 |
| O6-C7 | 1.423 |
| C7-C8 | 1.511 |
| C8-C9 | 1.522 |
| C9-C10 | 1.522 |
| C10-C11 | 1.515 |
| C11-C12 | 1.539 |
| C12-C13 | 1.540 |
| C13-C14 | 1.503 |
| C14-F15 | 1.345 |
| C14-F16 | 1.340 |
| C14-F17 | 1.339 |
| C13-C18 | 1.551 |
| C18-N19 | 1.459 |
| C5-C20 | 1.549 |
| C20-S21 | 1.788 |
| S21-C22 | 1.803 |
| C22-N23 | 1.454 |
| C20-C3 | 1.563 |
| N19-C11 | 1.465 |
| C3-H24 | 1.085 |
| C4-H25 | 1.086 |
| C4-H26 | 1.088 |
| C5-H27 | 1.097 |
| C7-H28 | 1.094 |
| C7-H29 | 1.097 |
| C8-H30 | 1.093 |
| C8-H31 | 1.093 |
| C9-H32 | 1.092 |
| C9-H33 | 1.091 |
| C10-H34 | 1.096 |
| C10-H35 | 1.094 |
| C11-H36 | 1.095 |
| C12-H37 | 1.088 |
| C12-H38 | 1.091 |
| C13-H39 | 1.089 |
| C18-H40 | 1.088 |
| C18-H41 | 1.090 |
| N19-H42 | 1.016 |
| C20-H43 | 1.091 |
| C22-H44 | 1.090 |
| C22-H45 | 1.094 |
| N23-H46 | 1.013 |
| N23-H47 | 1.012 |

| angle | value (degrees) |
| --- | --- |
| N1-C2-C3 | 179.7 |
| C2-C3-C4 | 113.4 |
| C2-C3-C20 | 114.0 |
| C4-C3-C20 | 87.7 |
| C3-C4-C5 | 88.9 |
| C4-C5-O6 | 114.5 |
| C4-C5-C20 | 89.0 |
| O6-C5-C20 | 118.7 |
| C5-O6-C7 | 112.9 |
| O6-C7-C8 | 108.3 |
| C7-C8-C9 | 113.0 |
| C8-C9-C10 | 112.3 |
| C9-C10-C11 | 113.5 |
| C10-C11-C12 | 114.0 |

N#C[C@H]1C[C@H](OCCCC[C@@H]2C[C@H](C(F)(F)F)CN2)[C@@H]1SCN:

| bond | length (Å) |
| --- | --- |
| N1#C2 | 1.157 |
| C2-C3 | 1.457 |
| C3-C4 | 1.553 |
| C4-C5 | 1.543 |
| C5-O6 | 1.394 |
| O6-C7 | 1.422 |
| C7-C8 | 1.517 |
| C8-C9 | 1.523 |
| C9-C10 | 1.527 |
| C10-C11 | 1.517 |
| C11-C12 | 1.540 |
| C12-C13 | 1.541 |
| C13-C14 | 1.504 |
| C14-F15 | 1.339 |
| C14-F16 | 1.345 |
| C14-F17 | 1.339 |
| C13-C18 | 1.550 |
| C18-N19 | 1.459 |
| C5-C20 | 1.547 |
| C20-S21 | 1.798 |
| S21-C22 | 1.833 |
| C22-N23 | 1.438 |
| C20-C3 | 1.561 |
| N19-C11 | 1.464 |
| C3-H24 | 1.088 |
| C4-H25 | 1.086 |
| C4-H26 | 1.087 |
| C5-H27 | 1.097 |
| C7-H28 | 1.089 |
| C7-H29 | 1.097 |
| C8-H30 | 1.093 |
| C8-H31 | 1.091 |
| C9-H32 | 1.093 |
| C9-H33 | 1.092 |
| C10-H34 | 1.093 |
| C10-H35 | 1.095 |
| C11-H36 | 1.095 |
| C12-H37 | 1.091 |
| C12-H38 | 1.088 |
| C13-H39 | 1.089 |
| C18-H40 | 1.090 |
| C18-H41 | 1.087 |
| N19-H42 | 1.016 |
| C20-H43 | 1.088 |
| C22-H44 | 1.088 |
| C22-H45 | 1.085 |
| N23-H46 | 1.010 |
| N23-H47 | 1.011 |

| angle | value (degrees) |
| --- | --- |
| N1-C2-C3 | 178.4 |
| C2-C3-C4 | 113.0 |
| C2-C3-C20 | 112.3 |
| C4-C3-C20 | 88.4 |
| C3-C4-C5 | 87.9 |
| C4-C5-O6 | 120.2 |
| C4-C5-C20 | 89.3 |
| O6-C5-C20 | 116.2 |
| C5-O6-C7 | 113.9 |
| O6-C7-C8 | 113.7 |
| C7-C8-C9 | 111.0 |
| C8-C9-C10 | 113.6 |
| C9-C10-C11 | 114.1 |
| C10-C11-C12 | 114.0 |

O=C(CCc1ccccc1)OCC1CC1:

| bond | length (Å) |
| --- | --- |
| O1=C2 | 1.207 |
| C2-C3 | 1.507 |
| C3-C4 | 1.532 |
| C4-C5 | 1.505 |
| C5:C6 | 1.395 |
| C6:C7 | 1.390 |
| C7:C8 | 1.391 |
| C8:C9 | 1.390 |
| C9:C10 | 1.391 |
| C2-O11 | 1.339 |
| O11-C12 | 1.444 |
| C12-C13 | 1.494 |
| C13-C14 | 1.499 |
| C14-C15 | 1.503 |
| C10:C5 | 1.395 |
| C15-C13 | 1.504 |
| C3-H16 | 1.091 |
| C3-H17 | 1.088 |
| C4-H18 | 1.089 |
| C4-H19 | 1.090 |
| C6-H20 | 1.083 |
| C7-H21 | 1.081 |
| C8-H22 | 1.081 |
| C9-H23 | 1.081 |
| C10-H24 | 1.082 |
| C12-H25 | 1.088 |
| C12-H26 | 1.088 |
| C13-H27 | 1.080 |
| C14-H28 | 1.079 |
| C14-H29 | 1.080 |
| C15-H30 | 1.080 |
| C15-H31 | 1.079 |

| angle | value (degrees) |
| --- | --- |
| O1-C2-C3 | 124.1 |
| O1-C2-O11 | 123.9 |
| C3-C2-O11 | 112.0 |
| C2-C3-C4 | 110.3 |
| C3-C4-C5 | 111.6 |
| C4-C5-C6 | 120.5 |
| C4-C5-C10 | 120.8 |
| C6-C5-C10 | 118.6 |
| C5-C6-C7 | 120.9 |
| C6-C7-C8 | 120.0 |
| C7-C8-C9 | 119.6 |
| C8-C9-C10 | 120.2 |
| C9-C10-C5 | 120.7 |
| C2-O11-C12 | 115.3 |